## Calculated deprotonation enthalpy by substituent (isolated molecules, 298.15 K, ±2 kJ/mol)

substituent    molecule               product                    deprotonation enthalpy (kJ/mol)
acetamido      CNS(=O)(=O)CNC(C)=O    CNS(=O)(=O)[CH-]NC(C)=O    1502
hydroxymethyl  CNS(=O)(=O)CCO         CNS(=O)(=O)[CH-]CO         1506
acetoxy        CNS(=O)(=O)COC(C)=O    CNS(=O)(=O)[CH-]OC(C)=O    1519
benzyl         CNS(=O)(=O)CCc1ccccc1  CNS(=O)(=O)[CH-]Cc1ccccc1  1524
methyl         CCS(=O)(=O)NC          C[CH-]S(=O)(=O)NC          1551